## Conformers, computed (isolated molecules, atoms numbered as in the SMILES, hydrogens last, machine-learned potential, ±0.4 kJ/mol)

### C[Si](C)(CN)[C@@]1(S(C)(=O)=O)CC[C@H](C=O)C[C@@H]1CCO

| conformer | shape | relative energy (kJ/mol) |
| --- | --- | --- |
| 1 | C1-Si2-C4-N5 163°; Si2-C4-N5-H29 168°; C1-Si2-C6-S7 -74°; Si2-C6-S7-C8 86°; C12-C13-C14-O15 2°; Si2 on C6 equatorial; S7 on C6 axial; C14 on C13 equatorial; C18 on C17 equatorial; hydrogen bond O20-H···N5 1.90 Å | 0.00 |
| 2 | C1-Si2-C4-N5 54°; Si2-C4-N5-H29 -158°; C1-Si2-C6-S7 -89°; Si2-C6-S7-C8 62°; C12-C13-C14-O15 4°; Si2 on C6 equatorial; S7 on C6 axial; C14 on C13 equatorial; C18 on C17 equatorial; hydrogen bond N5-H···O10 2.12 Å | 16.28 |
| 3 | C1-Si2-C4-N5 -174°; Si2-C4-N5-H29 -81°; C1-Si2-C6-S7 -93°; Si2-C6-S7-C8 62°; C12-C13-C14-O15 6°; Si2 on C6 equatorial; S7 on C6 axial; C14 on C13 equatorial; C18 on C17 equatorial; hydrogen bond N5-H···O10 2.14 Å | 18.67 |
| 4 | C1-Si2-C4-N5 -161°; Si2-C4-N5-H29 44°; C1-Si2-C6-S7 -173°; Si2-C6-S7-C8 -164°; C12-C13-C14-O15 -120°; Si2 on C6 equatorial; S7 on C6 axial; C14 on C13 equatorial; C18 on C17 equatorial; hydrogen bond N5-H···O10 2.28 Å | 20.32 |
| 5 | C1-Si2-C4-N5 -173°; Si2-C4-N5-H29 -77°; C1-Si2-C6-S7 41°; Si2-C6-S7-C8 171°; C12-C13-C14-O15 -123°; Si2 on C6 equatorial; S7 on C6 axial; C14 on C13 equatorial; C18 on C17 equatorial; hydrogen bond O20-H···O10 1.89 Å | 21.49 |

### C[Si](C)(CN)[C@@]1(S(C)(=O)=O)CC[C@H](C=O)C[C@H]1CCO

| conformer | shape | relative energy (kJ/mol) |
| --- | --- | --- |
| 1 | C1-Si2-C4-N5 -167°; Si2-C4-N5-H29 -88°; C1-Si2-C6-S7 -155°; Si2-C6-S7-C8 -53°; C12-C13-C14-O15 124°; Si2 on C6 equatorial; S7 on C6 axial; C14 on C13 equatorial; C18 on C17 axial; hydrogen bond N5-H···O10 2.14 Å | 0.00 |
| 2 | C1-Si2-C4-N5 118°; Si2-C4-N5-H29 -177°; C1-Si2-C6-S7 -47°; Si2-C6-S7-C8 85°; C12-C13-C14-O15 2°; Si2 on C6 equatorial; S7 on C6 axial; C14 on C13 equatorial; C18 on C17 axial; hydrogen bond N5-H···O10 2.13 Å | 0.90 |
| 3 | C1-Si2-C4-N5 172°; Si2-C4-N5-H29 73°; C1-Si2-C6-S7 85°; Si2-C6-S7-C8 -167°; C12-C13-C14-O15 2°; Si2 on C6 axial; S7 on C6 equatorial; C14 on C13 axial; C18 on C17 equatorial; hydrogen bond N5-H···O9 2.23 Å | 2.82 |
| 4 | C1-Si2-C4-N5 114°; Si2-C4-N5-H29 -59°; C1-Si2-C6-S7 -44°; Si2-C6-S7-C8 83°; C12-C13-C14-O15 125°; Si2 on C6 equatorial; S7 on C6 axial; C14 on C13 equatorial; C18 on C17 axial; hydrogen bond N5-H···O9 2.15 Å | 6.07 |
| 5 | C1-Si2-C4-N5 155°; Si2-C4-N5-H29 176°; C1-Si2-C6-S7 43°; Si2-C6-S7-C8 -76°; C12-C13-C14-O15 16°; Si2 on C6 axial; S7 on C6 equatorial; C14 on C13 axial; C18 on C17 equatorial | 11.05 |

### C1CC[C@@H]2[C@@H]3NCCC[C@]23CC1

| conformer | shape | relative energy (kJ/mol) |
| --- | --- | --- |
| 1 | differs in other angles | 0.00 |
| 2 | differs in other angles | 2.88 |
| 3 | differs in other angles | 5.31 |